**Calculated proton affinities (gas phase, 298.15 K, ±0.02 eV)**

**OCCc1ccc(OC(F)(F)F)cc1**

ion formed: atom; proton affinity (eV)
- [OH2+]CCc1ccc(OC(F)(F)F)cc1: O; 8.240
- OCCc1ccc([OH+]C(F)(F)F)cc1: O; 7.302

**OCc1ccc(-c2ccc(F)cc2)cc1**

- [OH2+]Cc1ccc(-c2ccc(F)cc2)cc1: O; 8.339

**OCc1ccc(-c2ccccc2)cc1**

- [OH2+]Cc1ccc(-c2ccccc2)cc1: O; 8.400

**OCc1ccc(O)cc1**

- Oc1ccc(C[OH2+])cc1: O; 8.429
- OCc1ccc([OH2+])cc1: O; 7.807

**Oc1ccc(-c2cccs2)cc1**

- [OH2+]c1ccc(-c2cccs2)cc1: O; 7.777

**Oc1ccc(Br)cc1**

- [OH2+]c1ccc(Br)cc1: O; 7.546